**Enthalpies of isomers, calculated (gas phase, 298.15 K)**

C7H9F3O2 (±0.2 kcal/mol):

{"isomer": "O=C(/C=C/CC(F)(F)F)CCO", "delta_h_relative_to_the_lowest_isomer_listed_kcal_per_mol": 0.0}
{"isomer": "O=C(/C=C\\CC(F)(F)F)CCO", "delta_h_relative_to_the_lowest_isomer_listed_kcal_per_mol": 0.7}

C12H15N2P (±0.7 kcal/mol):

{"isomer": "CNc1ncc2ccccc2c1P(C)C", "delta_h_relative_to_the_lowest_isomer_listed_kcal_per_mol": 0.0}
{"isomer": "CP(C)c1cc(Cc2ccccc2)n[nH]1", "delta_h_relative_to_the_lowest_isomer_listed_kcal_per_mol": 10.1}
{"isomer": "CP(C)C#C[C@@]1(C)CCc2nnccc21", "delta_h_relative_to_the_lowest_isomer_listed_kcal_per_mol": 57.3}